**Conformers of C[S@](=O)C/C(=N/O)[Si](C)(C)C, calculated (gas phase, atoms numbered as in the SMILES, hydrogens last, machine-learned potential, ±0.4 kJ/mol)**

conformer	shape	energy above the lowest (kJ/mol)
1	C1-S2-C4-C5 65°; S2-C4-C5-N6 -100°; C5-N6-O7-H17 178°; C4-C5-Si8-C9 10°	0.00
2	C1-S2-C4-C5 175°; S2-C4-C5-N6 95°; C5-N6-O7-H17 180°; C4-C5-Si8-C9 -12°	4.75
3	C1-S2-C4-C5 -80°; S2-C4-C5-N6 103°; C5-N6-O7-H17 -178°; C4-C5-Si8-C9 -124°	6.33